A distorted molecule: calculated positions (Å) and forces (kcal/mol/Å, ±0.2); atoms in the order of the SMILES, hydrogens last

O=C(O)CC/N=C/CCl

Energy above the relaxed shape: 126.5 kcal/mol

O1: at (-0.474, 1.246, -1.493); force (84.5, 191.6, 57.5)
C2: at (-0.942, 0.272, -1.728); force (-58.4, -184.3, -165.6)
O3: at (-1.043, -0.210, -3.181); force (55.1, 124.3, 12.7)
C4: at (-1.471, -0.802, -1.006); force (447.2, -60.3, 165.5)
C5: at (-1.202, -0.512, 0.626); force (65.2, -126.8, -80.4)
N6: at (0.302, -0.536, 0.838); force (-98.2, -106.9, -35.5)
C7: at (0.815, 0.473, 1.255); force (100.0, 29.5, 22.6)
C8: at (2.388, 0.341, 1.485); force (-76.0, 157.3, 5.8)
Cl9: at (2.555, 1.052, 3.193); force (7.0, -13.3, -11.3)
H10: at (-0.558, 0.713, -3.602); force (-47.3, -90.7, 25.9)
H11: at (-2.295, -0.899, -1.070); force (-432.0, -56.2, -47.0)
H12: at (-0.875, -1.954, -1.156); force (-40.0, 87.0, -2.2)
H13: at (-1.565, 0.374, 0.843); force (-48.2, 98.1, 32.4)
H14: at (-1.685, -1.395, 1.118); force (13.6, 25.5, -0.9)
H15: at (0.267, 1.368, 1.391); force (-0.1, 30.8, 12.3)
H16: at (2.704, -0.633, 1.484); force (23.7, -45.1, -11.1)
H17: at (2.783, 1.255, 0.856); force (3.8, -60.6, 19.4)